# Geometry and vibrations (calculated, isolated molecules, Å, at the energy minimum)

## CS(=O)(=O)/C=C/C=C\C1CC1, C8H12O2S

Vibrational wavenumbers, cm⁻¹: 31, 56, 67, 94, 176, 187, 216, 247, 262, 322, 330, 341, 418, 491, 529, 545, 626, 750, 775, 780, 826, 833, 851, 870, 913, 964, 974, 980, 983, 1018, 1054, 1081, 1085, 1127, 1168, 1185, 1205, 1221, 1241, 1290, 1319, 1351, 1364, 1374, 1460, 1462, 1463, 1475, 1512, 1639, 1688, 3061, 3141, 3148, 3153, 3166, 3174, 3177, 3184, 3190, 3202, 3236, 3250
Zero-point energy: 117.7 kcal/mol
Entropy at 298.15 K (vibrations below 60 cm^-1 counted as 60): 456.3 J/(mol K)
Rotational constants (GHz): 2.529, 0.349, 0.338

23
C8H12O2S
H -0.2343 0.4556 -0.6329
H 0.4135 2.2839 1.7440
H 0.3314 -4.1622 0.1629
S 0.1604 3.1856 -0.4899
C -0.0304 0.6659 0.4094
H -0.7364 -1.5444 -1.0776
H -2.0911 -3.7236 0.6351
C -0.0578 -0.4183 1.3686
C -0.2452 -3.6422 -0.5874
H 1.8411 4.5168 -1.3649
O -0.6022 4.2818 0.0317
H 2.4522 2.8878 -0.9511
C 0.2232 1.9402 0.7357
C -0.6983 -2.2381 -0.2520
H 0.0517 -3.8328 -1.6067
H -2.3817 -3.3907 -1.1320
C -1.6883 -3.3808 -0.3060
H 0.1710 -0.1695 2.3971
H -0.3340 -2.4219 1.8723
C -0.3482 -1.6965 1.0649
H 2.1672 4.1038 0.3395
O -0.2031 2.5783 -1.7379
C 1.8389 3.7214 -0.6229

## CS(=O)(=O)/C=C\C=C/C1CC1, C8H12O2S

Vibrational wavenumbers, cm⁻¹: 24, 48, 60, 102, 159, 203, 221, 253, 262, 312, 343, 383, 456, 476, 539, 558, 692, 718, 741, 778, 816, 820, 832, 868, 914, 963, 975, 977, 983, 1020, 1047, 1057, 1081, 1125, 1171, 1176, 1205, 1220, 1248, 1297, 1344, 1352, 1373, 1390, 1458, 1462, 1469, 1475, 1512, 1623, 1682, 3057, 3142, 3149, 3153, 3163, 3165, 3173, 3196, 3206, 3211, 3236, 3250
Zero-point energy: 117.7 kcal/mol
Entropy at 298.15 K (vibrations below 60 cm^-1 counted as 60): 454.0 J/(mol K)
Rotational constants (GHz): 3.063, 0.354, 0.351

23
C8H12O2S
H -1.6321 2.2441 -3.0103
O -1.0515 -3.0056 1.1032
O -0.4047 -2.9390 3.5022
C -0.4185 0.5082 -1.3230
C -0.2440 -0.7502 2.1760
C -0.4405 -0.3564 -0.2907
H -0.5650 -1.4094 -0.4959
H -0.1629 2.4250 -0.3035
C -0.2765 1.9673 -1.2741
H 0.8581 2.0087 -3.1834
H -0.3201 1.1106 1.2990
H -0.5168 0.0939 -2.3217
C -0.3334 0.0465 1.0968
S -0.2078 -2.5064 2.1502
H -0.1654 -0.3488 3.1761
H 2.1304 -2.4536 2.4466
C 1.4619 -2.8739 1.7009
H 1.0758 3.4964 -2.1553
H -1.4250 3.7337 -1.9829
C 0.4618 2.6461 -2.4075
H 1.6612 -2.4647 0.7140
C -1.0209 2.7870 -2.3052
H 1.5361 -3.9593 1.6885

## CS(=O)(=O)/C=C\C=C\C1CC1, C8H12O2S

Vibrational wavenumbers, cm⁻¹: 14, 49, 80, 109, 170, 184, 218, 235, 253, 337, 358, 378, 432, 454, 494, 546, 644, 719, 746, 783, 813, 833, 859, 883, 927, 972, 974, 976, 981, 1022, 1053, 1079, 1093, 1132, 1173, 1191, 1206, 1221, 1253, 1291, 1328, 1350, 1370, 1381, 1425, 1460, 1463, 1475, 1512, 1633, 1690, 3058, 3122, 3138, 3147, 3152, 3164, 3173, 3181, 3201, 3209, 3235, 3249
Zero-point energy: 117.6 kcal/mol
Entropy at 298.15 K (vibrations below 60 cm^-1 counted as 60): 453.2 J/(mol K)
Rotational constants (GHz): 2.824, 0.350, 0.343

23
C8H12O2S
S -3.0200 1.1600 0.0022
C 1.9347 -1.4536 0.6633
H -3.4593 1.4226 -2.3001
H -1.6919 3.0855 -0.4614
O -4.0254 2.1202 0.3497
C 3.2140 -1.5654 1.4622
H 0.5300 2.2556 -0.2314
H 1.1815 -2.2051 0.8521
C -3.3771 0.5740 -1.6270
C 1.4282 -0.1203 0.3334
C 3.2155 -1.9272 0.0131
H 2.1756 0.6465 0.1427
C -1.5235 2.0487 -0.2062
H -2.5883 -0.1049 -1.9391
H 3.2717 -2.3600 2.1892
H 3.6938 -1.2490 -0.6778
H 3.6909 -0.6418 1.7545
H -4.3290 0.0518 -1.5556
H 3.2754 -2.9703 -0.2549
C -0.2815 1.5525 -0.0688
O -2.8055 0.0096 0.8322
C 0.1261 0.2044 0.2621
H -0.6361 -0.5338 0.4656

## CS(=O)(=O)/C=C/C=C/[C@@H]1CO1, C7H10O3S

Vibrational wavenumbers, cm⁻¹: 35, 68, 75, 90, 179, 188, 214, 231, 242, 316, 331, 372, 457, 466, 516, 519, 555, 761, 793, 829, 842, 869, 882, 958, 972, 975, 983, 1025, 1096, 1138, 1162, 1166, 1172, 1182, 1230, 1276, 1288, 1316, 1328, 1353, 1377, 1432, 1461, 1463, 1528, 1650, 1704, 3061, 3112, 3145, 3156, 3164, 3165, 3171, 3177, 3190, 3210
Zero-point energy: 102.4 kcal/mol
Entropy at 298.15 K (vibrations below 60 cm^-1 counted as 60): 454.2 J/(mol K)
Rotational constants (GHz): 3.491, 0.284, 0.283

21
C7H10O3S
H 2.7800 2.0727 1.1056
H 4.6002 -0.3248 0.3133
H -4.3844 0.1443 -0.0361
O -3.2690 -0.2820 -2.5737
C 2.9960 1.0143 1.0165
C 0.7046 0.6408 0.1653
H -4.8066 -1.5061 -0.5635
C 1.8970 0.1616 0.5468
C -1.5491 0.2348 -0.7269
H 0.5134 1.7074 0.2089
C -4.0183 -0.8704 -0.1660
O 3.7784 0.4822 2.0956
H 2.0933 -0.9046 0.5155
H -0.1688 -1.2836 -0.3733
S -2.7369 -0.8726 -1.3812
H -3.6283 -1.2764 0.7626
C 4.3919 0.6109 0.8169
H -1.8287 1.2801 -0.7381
O -2.1636 -2.1864 -1.4128
H 5.1552 1.3745 0.7461
C -0.3564 -0.2168 -0.3214

## CS(=O)(=O)/C=C/C=C\[C@@H]1CO1, C7H10O3S

Vibrational wavenumbers, cm⁻¹: 30, 57, 68, 95, 172, 188, 217, 255, 270, 322, 334, 356, 422, 498, 535, 548, 627, 753, 782, 826, 846, 853, 861, 949, 974, 982, 985, 1018, 1054, 1096, 1159, 1161, 1171, 1182, 1232, 1274, 1281, 1328, 1353, 1376, 1378, 1461, 1462, 1465, 1527, 1641, 1696, 3060, 3112, 3161, 3165, 3169, 3177, 3180, 3188, 3193, 3210
Zero-point energy: 102.6 kcal/mol
Entropy at 298.15 K (vibrations below 60 cm^-1 counted as 60): 453.4 J/(mol K)
Rotational constants (GHz): 2.597, 0.344, 0.333

21
C7H10O3S
H -0.5269 3.1542 -1.8340
C -0.3099 -1.2127 2.4229
H 0.5131 0.4173 0.3516
C 0.1360 2.8545 -2.6401
H -1.4150 -1.7421 -0.8193
H 0.7798 3.6795 -2.9372
C 0.1225 0.2665 -1.6769
C -0.8643 -1.2537 -0.0251
S 1.2137 1.5815 -2.0601
O -1.0846 -1.2787 3.6307
H -1.6482 -2.5694 1.4059
C 0.0481 -2.1317 3.5096
H -0.1810 -3.1845 3.4025
O 2.0268 1.1644 -3.1641
H -0.3440 -0.2184 -2.5245
C -0.0295 -0.1311 -0.4079
O 1.8187 2.0364 -0.8421
H 0.2711 -0.3050 2.3296
H 0.8839 -1.8843 4.1507
H -0.4195 2.4846 -3.4976
C -0.9908 -1.7275 1.2255